## Isomers (calculated, isolated molecules, 298.15 K, from a machine-learned potential, ±0.3 kcal/mol)

### C12H14OS

isomer: relative enthalpy (kcal/mol)
Cc1ccc(C2=C[C@@H]([S@](C)=O)C2)cc1: 0.0
Cc1ccc(C2=C[C@@H]([S@@](C)=O)C2)cc1: 0.2

### C5H8O2S2

O=C(O)C[C@@H]1CSCS1: 0.0
CSC1=CCCS1(=O)=O: 35.0
CS(=O)(=O)C1=C[C@@H](S)C1: 58.6
CS[C@@H]1C=C1S(C)(=O)=O: 86.4
C[S@@](=O)C1=C[C@@H]1[S@@](C)=O: 106.3

### C14H21N3

CN(c1ccncc1)[C@@]12CCCC[C@@H]1CCN2: 0.0
CN(c1ccncc1)[C@@]12CCCC[C@H]1CCN2: 6.9